# Geometry, calculated (isolated molecules, Å, at the energy minimum)

12
C2F3N5O2
N 1.2354 0.9018 0.1170
O 0.1498 -0.4453 -3.4676
N 0.2242 0.2811 0.7303
N 1.0867 0.6420 -1.1478
O -1.6023 -1.2272 -2.4267
C 0.0495 0.2598 2.1735
F 0.8786 1.1215 2.7062
F -1.1914 0.5799 2.4631
F 0.3024 -0.9492 2.6299
N -0.5861 -0.3867 -0.0706
C -0.0130 -0.1319 -1.2259
N -0.5339 -0.6459 -2.4814
SMILES: O=[N+]([O-])c1nnn(C(F)(F)F)n1

25
C8H5F3N6O3
N 1.2908 -0.4972 -1.0607
H -3.8443 -1.3274 1.8881
C -3.1912 -0.8968 1.1409
F 1.5743 2.5812 1.0427
H -1.5979 -0.5028 2.5281
C 0.4180 2.1338 0.5504
H -1.0131 0.5727 -1.5923
C 0.2514 0.6320 0.9061
N 3.2729 -0.8780 -0.0922
N 2.9780 -1.5731 -2.4317
N -3.6724 -0.8434 -0.1009
C -1.6010 0.1729 -0.7827
C -1.1164 0.1076 0.5204
N 2.5058 -0.2981 0.7900
C -1.9302 -0.4376 1.5049
H 1.3711 0.6609 2.4654
C 2.5113 -0.9798 -1.1911
O 0.4471 0.4741 2.2578
F -0.5652 2.8369 1.0855
F 0.4287 2.3380 -0.7626
H -3.2780 -0.2790 -2.0375
N 1.3344 -0.0952 0.1932
O 4.1103 -2.0178 -2.4249
C -2.8775 -0.3150 -1.0334
O 2.1929 -1.5687 -3.3635
SMILES: O=[N+]([O-])c1nnn([C@](O)(c2ccncc2)C(F)(F)F)n1

27
C9H6N8O3S
C -2.1179 1.8092 -1.1898
H -3.7401 0.7735 -2.2317
H -0.4518 -1.7823 0.8957
C 1.3330 -2.9267 1.3321
O 0.4936 2.5957 2.0387
N 0.7905 0.4863 -0.0186
C 2.7352 -2.8789 1.2994
N -2.0698 -0.4277 -1.9611
C -0.9975 1.7490 -0.3622
C 0.6286 -1.8143 0.9006
N -2.7139 2.9813 -1.4664
N -1.1413 4.1364 -0.2600
C 1.3633 -0.7163 0.4586
N 3.4334 -1.8320 0.8734
N -0.4581 0.5241 0.0709
O 1.5367 3.7854 0.5366
H -2.2157 -2.1314 -2.6763
H 3.3175 0.0903 0.1077
H 3.3119 -3.7336 1.6322
O -2.8215 -1.3884 -2.6091
C 2.7523 -0.7640 0.4549
C -0.5592 2.9962 0.0503
S 0.4472 -4.3373 1.8966
N 0.5983 3.1376 0.9497
H 1.5224 -5.1009 2.1150
C -2.7376 0.6557 -1.8349
N -2.2395 4.1130 -1.0020
SMILES: O=[N+]([O-])c1nnnc(/C=N/O)c1/N=N/c1cncc(S)c1

27
C9H6N8O3S
H -0.6087 3.3047 -2.0420
N -0.8907 4.3261 1.7659
N -0.6650 0.0647 -0.3862
C -0.9957 -1.6698 -1.9697
N -0.0548 0.4211 0.6469
N -0.5223 1.1279 3.3435
C -0.0868 -3.7490 -1.7867
O -1.2983 0.1969 3.1929
N 1.0815 2.2563 -1.8696
C -0.5335 2.1450 2.2802
C -0.3123 1.7690 0.9680
O 0.2527 1.2995 4.2622
C -0.4067 -1.2704 -0.7760
H 1.3655 -5.6071 -0.5602
C 0.0368 2.7787 -1.3539
H -1.6061 -0.9717 -2.5261
O 1.8876 1.6528 -0.9108
H 0.8299 -1.8628 0.8822
C 0.5419 -3.4404 -0.5700
C 0.3778 -2.1659 -0.0516
H 0.0235 -4.7382 -2.2149
N -0.8357 -2.8941 -2.4747
H 2.6357 1.3438 -1.4277
N -0.8027 3.3680 2.6799
S 1.5182 -4.6060 0.3123
C -0.3042 2.8433 0.0828
N -0.6276 4.0777 0.5033
SMILES: O=[N+]([O-])c1nnnc(/C=N\O)c1/N=N/c1cncc(S)c1

13
C3H2N4O3S
N 1.8208 -1.3692 0.3012
N 0.7140 -1.9284 -0.1837
O 1.8268 2.3638 1.4831
O 0.0528 2.8147 0.3092
C -0.3646 -1.2053 -0.3972
H -1.1919 -2.7618 -0.9921
S -1.8725 1.1120 -0.4551
C 0.7509 0.6394 0.3816
N 1.8366 -0.0989 0.5913
N 0.9048 2.0557 0.7629
C -0.4430 0.1803 -0.1428
O -1.4370 -1.8332 -0.8842
H -2.5978 0.0309 -0.7743
SMILES: O=[N+]([O-])c1nnnc(O)c1S

29
C9H12N4O4
H -1.5359 1.0493 2.5711
C 2.8385 0.6105 1.8949
C 0.7958 0.0772 0.4785
O 0.0256 0.1805 1.6727
C -2.2964 0.0230 0.8536
H 2.8119 -0.3391 -0.0301
N -3.1606 0.5065 -2.6564
C -1.2172 0.8482 1.5508
H 3.9096 0.4247 1.9428
H 2.6986 1.6499 1.5739
C 2.2040 -0.3262 0.8772
H 1.3880 0.4089 3.1334
N -3.2004 0.4507 -1.3381
H -2.2618 -0.9938 1.2519
N -2.0845 0.1268 -3.3174
C -0.9803 -0.4342 -1.2553
C -1.0477 -0.3146 -2.6273
H -0.1133 -1.8153 0.1063
H -1.0800 1.8064 1.0385
H 0.8241 1.0615 -0.0068
N 0.1096 -0.6756 -3.4632
H 0.9723 -1.2816 -1.1731
C 0.1952 -0.9519 -0.4875
C -2.1537 -0.0015 -0.6356
O 1.1383 -0.0479 -3.2477
H 2.1923 -1.3393 1.2858
H -3.2751 0.4425 1.0798
O 2.3468 0.4170 3.2059
O -0.0438 -1.5623 -4.2784
SMILES: O=[N+]([O-])c1nnnc2c1C[C@H](CCO)OCC2